Computed heats of reaction (isolated molecules, 298.15 K, from a machine-learned potential, ±0.03 eV)

| reaction | type | reaction enthalpy (eV) | Gibbs energy of reaction (eV) |
| --- | --- | --- | --- |
| CC(C)CC(C)CCO + methane (C) -> CCC(C)C + 1-butanol (CCCCO) | exchange of groups with methane | 0.158 | 0.035 |
| CC(C)CC(C)CCO + chlorine (ClCl) -> CC(C)C(Cl)C(C)CCO + hydrogen chloride (Cl) | chlorination of a saturated carbon | -1.347 | -1.306 |
| CC(C)CC(C)CCO -> C=CC(C)CC(C)C + water (O) | loss of water | 0.312 | -0.179 |
| CC(C)CC(C)CCO + methane (C) -> propane (CCC) + CCC(C)CCO | exchange of groups with methane | 0.190 | 0.093 |
| CC(C)CC(C)CCO -> CC(C)CC(C)CC=O + hydrogen ([H][H]) | loss of hydrogen from the alcohol | 0.688 | 0.310 |
| CC(C)CC(C)CCO + chlorine (ClCl) -> CC(C)CC(CCl)CCO + hydrogen chloride (Cl) | chlorination of a saturated carbon | -1.308 | -1.276 |
| CC(=O)C(O)C=O + hydrogen ([H][H]) -> CC(O)C(O)C=O | hydrogenation of the C=O bond | -0.706 | -0.299 |
| CC(=O)C(O)C=O + hydroxylamine (NO) -> CC(=NO)C(O)C=O + water (O) | oxime formation | -0.461 | -0.375 |
| CC(=O)C(O)C=O + methylamine (CN) -> CN=CC(O)C(C)=O + water (O) | imine formation with methylamine | -0.285 | -0.218 |
| CC(=O)C(O)C=O + chlorine (ClCl) -> O=CC(O)C(=O)CCl + hydrogen chloride (Cl) | chlorination of a saturated carbon | -1.034 | -0.995 |
| CC(=O)C(O)C=O + hydrogen peroxide (OO) -> CC(=O)C(O)C(=O)O + water (O) | oxidation of the C(=O)-H group with hydrogen peroxide | -3.841 | -3.765 |
| CC(=O)C(O)C=O + methane (C) -> ethane (CC) + O=CC(O)C=O | exchange of groups with methane | 0.495 | 0.467 |
| CC(=O)C(O)C=O + water (O) -> CC(O)(O)C(O)C=O | hydration of the carbonyl group | -0.302 | 0.233 |
| CC(=O)C(O)C=O + hydroxylamine (NO) -> CC(=O)C(O)C=NO + water (O) | oxime formation | -0.566 | -0.489 |
| C[Si](C)(C)C=NN + chlorine (ClCl) -> C[Si](C)(C=NN)CCl + hydrogen chloride (Cl) | chlorination of a saturated carbon | -1.141 | -1.121 |
| C[Si](C)(C)C=NN + hydrogen ([H][H]) -> C[Si](C)(C)CNN | hydrogenation of the C=N bond | -0.657 | -0.281 |
| COCC(F)F + methane (C) -> CC(F)F + dimethyl ether (COC) | exchange of groups with methane | 0.081 | 0.026 |
| COCC(F)F + chlorine (ClCl) -> FC(F)COCCl + hydrogen chloride (Cl) | chlorination of a saturated carbon | -1.374 | -1.345 |
| COCC(F)F + chlorine (ClCl) -> COCC(F)(F)Cl + hydrogen chloride (Cl) | chlorination of a saturated carbon | -1.259 | -1.215 |
| COCC(F)F + methane (C) -> CCOC + FCF | exchange of groups with methane | 0.270 | 0.206 |
| CN(C)N1CCC([N+](=O)[O-])CC1=O + chlorine (ClCl) -> CN(C)N1C(=O)CC([N+](=O)[O-])CC1Cl + hydrogen chloride (Cl) | chlorination of a saturated carbon | -1.347 | -1.322 |
| CN(C)N1CCC([N+](=O)[O-])CC1=O + 3 hydrogen ([H][H]) -> CN(C)N1CCC(N)CC1=O + 2 water (O) | reduction of the nitro group with hydrogen | -4.510 | -4.374 |
| CN(C)N1CCC([N+](=O)[O-])CC1=O + chlorine (ClCl) -> CN(C)N1CCC(Cl)([N+](=O)[O-])CC1=O + hydrogen chloride (Cl) | chlorination of a saturated carbon | -1.123 | -1.090 |
| CC(=O)c1cccc(C(C)(C)C)c1F + methylamine (CN) -> CN=C(C)c1cccc(C(C)(C)C)c1F + water (O) | imine formation with methylamine | -0.028 | 0.016 |
| CC(=O)c1cccc(C(C)(C)C)c1F + chlorine (ClCl) -> CC(=O)c1c(Cl)ccc(C(C)(C)C)c1F + hydrogen chloride (Cl) | chlorination of the aromatic ring | -1.100 | -1.106 |
| CC(=O)c1cccc(C(C)(C)C)c1F + chlorine (ClCl) -> CC(=O)c1ccc(Cl)c(C(C)(C)C)c1F + hydrogen chloride (Cl) | chlorination of the aromatic ring | -0.897 | -0.872 |
| CC(=O)c1cccc(C(C)(C)C)c1F + chlorine (ClCl) -> CC(=O)c1cccc(C(C)(C)CCl)c1F + hydrogen chloride (Cl) | chlorination of a saturated carbon | -1.242 | -1.210 |
| CC(=O)c1cccc(C(C)(C)C)c1F + chlorine (ClCl) -> CC(C)(C)c1cccc(C(=O)CCl)c1F + hydrogen chloride (Cl) | chlorination of a saturated carbon | -1.068 | -1.034 |
| CC(=O)c1cccc(C(C)(C)C)c1F + water (O) -> CC(C)(C)c1cccc(C(C)(O)O)c1F | hydration of the carbonyl group | -0.126 | 0.382 |
| CC(=O)c1cccc(C(C)(C)C)c1F + hydroxylamine (NO) -> CC(=NO)c1cccc(C(C)(C)C)c1F + water (O) | oxime formation | -0.406 | -0.344 |
| CC(=O)c1cccc(C(C)(C)C)c1F + hydrogen cyanide (C#N) -> CC(C)(C)c1cccc(C(C)(O)C#N)c1F | addition of hydrogen cyanide to the carbonyl group | -0.355 | 0.154 |
| C=CC(CF)CC(C=C)P(C)C + water (O) -> C=CC(CC(CF)CCO)P(C)C | addition of water to the C=C bond | -0.319 | 0.230 |
| C=CC(CF)CC(C=C)P(C)C + 1,3-butadiene (C=CC=C) -> C=CC(CF)CC(C1CC=CCC1)P(C)C | Diels-Alder reaction with 1,3-butadiene | -1.527 | -0.860 |
| C=CC(CF)CC(C=C)P(C)C + bromine (BrBr) -> C=CC(CF)CC(C(Br)CBr)P(C)C | addition of bromine to the C=C bond | -1.058 | -0.500 |
| C=CC(CF)CC(C=C)P(C)C + hydrogen ([H][H]) -> C=CC(CF)CC(CC)P(C)C | hydrogenation of the C=C bond | -1.130 | -0.727 |
| C=CC(CF)CC(C=C)P(C)C + methane (C) -> C=CC(CC)CF + C=CCP(C)C | exchange of groups with methane | 0.165 | 0.033 |
| C=CC(CF)CC(C=C)P(C)C + hydrogen bromide (Br) -> C=CC(CF)CC(CCBr)P(C)C | addition of hydrogen bromide to the C=C bond | -0.626 | -0.136 |
| C=CC(CF)CC(C=C)P(C)C + 1,3-butadiene (C=CC=C) -> C=CC(CC(CF)C1CC=CCC1)P(C)C | Diels-Alder reaction with 1,3-butadiene | -1.647 | -0.969 |
| C=CC(CF)CC(C=C)P(C)C + water (O) -> C=CC(CF)CC(C(C)O)P(C)C | addition of water to the C=C bond | -0.358 | 0.178 |
| C#CC=CCC(F)(F)F + hydrogen chloride (Cl) -> C#CCC(Cl)CC(F)(F)F | addition of hydrogen chloride to the C=C bond | -0.470 | 0.011 |
| C#CC=CCC(F)(F)F + methane (C) -> propyne (C#CC) + C=CCC(F)(F)F | exchange of groups with methane | 0.252 | 0.189 |
| C#CC=CCC(F)(F)F + water (O) -> C#CCC(O)CC(F)(F)F | addition of water to the C=C bond | -0.389 | 0.112 |
| C#CC=CCC(F)(F)F + hydrogen bromide (Br) -> C#CC(Br)CCC(F)(F)F | addition of hydrogen bromide to the C=C bond | -0.536 | -0.063 |
| C#CC=CCC(F)(F)F + 1,3-butadiene (C=CC=C) -> C#CC1CC=CCC1CC(F)(F)F | Diels-Alder reaction with 1,3-butadiene | -1.621 | -0.962 |
| C#CC=CCC(F)(F)F + hydrogen ([H][H]) -> C=CC=CCC(F)(F)F | hydrogenation of the C#C bond to C=C | -1.834 | -1.456 |
| C#CC=CCC(F)(F)F + bromine (BrBr) -> C#CC(Br)C(Br)CC(F)(F)F | addition of bromine to the C=C bond | -0.891 | -0.383 |
| C#CC=CCC(F)(F)F + hydrogen ([H][H]) -> C#CCCCC(F)(F)F | hydrogenation of the C=C bond | -1.195 | -0.818 |
| CC(=O)c1ccnc(Cl)n1 + water (O) -> CC(O)(O)c1ccnc(Cl)n1 | hydration of the carbonyl group | -0.220 | 0.296 |
| CC(=O)c1ccnc(Cl)n1 + nitric acid (O[N+](=O)[O-]) -> CC(=O)c1nc(Cl)ncc1[N+](=O)[O-] + water (O) | nitration of the aromatic ring with nitric acid | -0.815 | -0.760 |
| CC(=O)c1ccnc(Cl)n1 + hydrogen cyanide (C#N) -> CC(O)(C#N)c1ccnc(Cl)n1 | addition of hydrogen cyanide to the carbonyl group | -0.417 | 0.095 |
| CC(=O)c1ccnc(Cl)n1 + nitric acid (O[N+](=O)[O-]) -> CC(=O)c1cc([N+](=O)[O-])nc(Cl)n1 + water (O) | nitration of the aromatic ring with nitric acid | -1.039 | -0.979 |
| CC(=O)c1ccnc(Cl)n1 + methylamine (CN) -> CN=C(C)c1ccnc(Cl)n1 + water (O) | imine formation with methylamine | -0.134 | -0.091 |
| CC(=O)c1ccnc(Cl)n1 + methanol (CO) -> COC(C)(O)c1ccnc(Cl)n1 | addition of methanol to the carbonyl group | -0.435 | 0.155 |
| CC(=O)c1ccnc(Cl)n1 + chlorine (ClCl) -> CC(=O)c1nc(Cl)ncc1Cl + hydrogen chloride (Cl) | chlorination of the aromatic ring | -0.963 | -0.939 |
| CC(=O)c1ccnc(Cl)n1 + chlorine (ClCl) -> O=C(CCl)c1ccnc(Cl)n1 + hydrogen chloride (Cl) | chlorination of a saturated carbon | -1.017 | -0.990 |
| Sc1ccnc(S)c1 + nitric acid (O[N+](=O)[O-]) -> O=[N+]([O-])c1c(S)ccnc1S + water (O) | nitration of the aromatic ring with nitric acid | -1.009 | -0.920 |
| Sc1ccnc(S)c1 + nitric acid (O[N+](=O)[O-]) -> O=[N+]([O-])c1cnc(S)cc1S + water (O) | nitration of the aromatic ring with nitric acid | -1.124 | -1.047 |
| Sc1ccnc(S)c1 + chlorine (ClCl) -> Sc1cc(S)nc(Cl)c1 + hydrogen chloride (Cl) | chlorination of the aromatic ring | -1.311 | -1.291 |
| Sc1ccnc(S)c1 + chlorine (ClCl) -> Sc1ccnc(S)c1Cl + hydrogen chloride (Cl) | chlorination of the aromatic ring | -1.240 | -1.200 |
| CC(C)c1ncccc1C(N)=O + chlorine (ClCl) -> CC(C)c1nccc(Cl)c1C(N)=O + hydrogen chloride (Cl) | chlorination of the aromatic ring | -1.218 | -1.204 |
| CC(C)c1ncccc1C(N)=O + chlorine (ClCl) -> CC(C)c1ncc(Cl)cc1C(N)=O + hydrogen chloride (Cl) | chlorination of the aromatic ring | -1.225 | -1.208 |
| CC(C)c1ncccc1C(N)=O + nitric acid (O[N+](=O)[O-]) -> CC(C)c1ncc([N+](=O)[O-])cc1C(N)=O + water (O) | nitration of the aromatic ring with nitric acid | -1.230 | -1.176 |
| CC(C)c1ncccc1C(N)=O + methane (C) -> Cc1cccnc1C(C)C + formamide (NC=O) | exchange of groups with methane | 0.277 | 0.168 |
| CC(C)c1ncccc1C(N)=O + chlorine (ClCl) -> CC(CCl)c1ncccc1C(N)=O + hydrogen chloride (Cl) | chlorination of a saturated carbon | -1.314 | -1.280 |
| CC(C)c1ncccc1C(N)=O + nitric acid (O[N+](=O)[O-]) -> CC(C)c1nccc([N+](=O)[O-])c1C(N)=O + water (O) | nitration of the aromatic ring with nitric acid | -1.087 | -1.021 |
| CC(C)c1ncccc1C(N)=O + water (O) -> CC(C)c1ncccc1C(=O)O + ammonia (N) | hydrolysis of the C(=O)-N bond | 0.039 | 0.055 |
| CC(C)c1ncccc1C(N)=O + chlorine (ClCl) -> CC(C)(Cl)c1ncccc1C(N)=O + hydrogen chloride (Cl) | chlorination of a saturated carbon | -1.269 | -1.203 |
| CC#CCC(O)O + chlorine (ClCl) -> OC(O)CC#CCCl + hydrogen chloride (Cl) | chlorination of a saturated carbon | -1.054 | -1.016 |
| CC#CCC(O)O + chlorine (ClCl) -> CC#CCC(O)(O)Cl + hydrogen chloride (Cl) | chlorination of a saturated carbon | -1.476 | -1.448 |
| CC#CCC(O)O + methane (C) -> CC#CC + CC(O)O | exchange of groups with methane | 0.096 | 0.050 |
| CC#CCC(O)O + hydrogen ([H][H]) -> CC=CCC(O)O | hydrogenation of the C#C bond to C=C | -1.701 | -1.278 |
| CC#CCC(O)O -> CC#CCC(=O)O + hydrogen ([H][H]) | loss of hydrogen from the alcohol | 0.200 | -0.185 |
| CC#CCC(O)O -> CC#CC=CO + water (O) | loss of water | 0.442 | -0.040 |
| CC#CCC(O)O + methane (C) -> propyne (C#CC) + CCC(O)O | exchange of groups with methane | 0.267 | 0.256 |